**Enthalpies of homolysis, calculated (gas phase, 298.15 K, some bonds left out, ±0.02 eV)**

**OC(=CCl)Cc1ccccc1**

bond  radicals formed                              enthalpy of homolysis (eV)
C-H   OC(=[C]Cl)Cc1ccccc1 + [H] (hydrogen atom)    4.963
C-H   OC(=CCl)Cc1cc[c]cc1 + [H] (hydrogen atom)    4.898
C-H   OC(=CCl)Cc1[c]cccc1 + [H] (hydrogen atom)    4.895
C-H   OC(=CCl)Cc1c[c]ccc1 + [H] (hydrogen atom)    4.888
C-O   [OH] (hydroxyl radical) + ClC=[C]Cc1ccccc1   4.841
C-Cl  [CH]=C(O)Cc1ccccc1 + [Cl] (chlorine atom)    4.281
C-C   O[C]=CCl + [CH2]c1ccccc1 (benzyl radical)    4.068
C-C   [CH2]C(O)=CCl + [c]1ccccc1 (phenyl radical)  3.916
C-H   OC([CH]c1ccccc1)=CCl + [H] (hydrogen atom)   3.649
O-H   [O]C(=CCl)Cc1ccccc1 + [H] (hydrogen atom)    3.630

**NC(=O)C1CC(=O)N(F)C1**

bond  radicals formed                                enthalpy of homolysis (eV)
N-H   [NH]C(=O)C1CC(=O)N(F)C1 + [H] (hydrogen atom)  4.895
C-N   [NH2] (amino radical) + O=[C]C1CC(=O)N(F)C1    4.351
C-H   NC(=O)C1[CH]N(F)C(=O)C1 + [H] (hydrogen atom)  4.156
C-H   NC(=O)C1[CH]C(=O)N(F)C1 + [H] (hydrogen atom)  4.109
C-H   NC(=O)[C]1CC(=O)N(F)C1 + [H] (hydrogen atom)   4.029
C-C   N[C]=O + O=C1C[CH]CN1F                         3.705
F-N   NC(=O)C1C[N]C(=O)C1 + [F] (fluorine atom)      3.009

**C1CNC2SC2C1**

bond  radicals formed                       enthalpy of homolysis (eV)
C-H   [CH]1CNC2SC2C1 + [H] (hydrogen atom)  4.231
C-H   C1CN[C]2SC2C1 + [H] (hydrogen atom)   4.206
C-H   [CH]1CCC2SC2N1 + [H] (hydrogen atom)  4.025

**CC(=O)OC1CCCC1C(C)C**

bond  radicals formed                                 enthalpy of homolysis (eV)
C-H   [CH2]C(C)C1CCCC1OC(C)=O + [H] (hydrogen atom)   4.423
C-O   C[C]=O (acetyl radical) + CC(C)C1CCCC1[O]       4.333
C-H   [CH2]C(=O)OC1CCCC1C(C)C + [H] (hydrogen atom)   4.269
C-H   CC(=O)O[C]1CCCC1C(C)C + [H] (hydrogen atom)     4.259
C-H   CC(=O)OC1CC[CH]C1C(C)C + [H] (hydrogen atom)    4.233
C-H   C[C](C)C1CCCC1OC(C)=O + [H] (hydrogen atom)     4.228
C-H   CC(=O)OC1[CH]CCC1C(C)C + [H] (hydrogen atom)    4.218
C-H   CC(=O)OC1C[CH]CC1C(C)C + [H] (hydrogen atom)    4.192
C-H   CC(=O)OC1CCC[C]1C(C)C + [H] (hydrogen atom)     4.156
C-C   [CH3] (methyl radical) + CC(C)C1CCCC1O[C]=O     4.062
C-C   C[CH]C1CCCC1OC(C)=O + [CH3] (methyl radical)    3.846
C-O   CC([O])=O + CC(C)C1[CH]CCC1                     3.836
C-C   CC(=O)OC1[CH]CCC1 + C[CH]C (isopropyl radical)  3.723

**O=C(c1cnccn1)n1cccc1CCCC1CCNCN1**

bond  radicals formed                                           enthalpy of homolysis (eV)
C-H   O=C(c1cnccn1)n1c[c]cc1CCCC1CCNCN1 + [H] (hydrogen atom)   5.173
C-H   O=C(c1cnccn1)n1cc[c]c1CCCC1CCNCN1 + [H] (hydrogen atom)   5.161
C-H   O=C(c1cnccn1)n1[c]ccc1CCCC1CCNCN1 + [H] (hydrogen atom)   5.086
C-H   O=C(c1[c]nccn1)n1cccc1CCCC1CCNCN1 + [H] (hydrogen atom)   4.719
C-H   O=C(c1cn[c]cn1)n1cccc1CCCC1CCNCN1 + [H] (hydrogen atom)   4.676
C-C   O=C(c1cnccn1)n1[c]ccc1 + [CH2]CCC1CCNCN1                  4.660
C-H   O=C(c1cnc[c]n1)n1cccc1CCCC1CCNCN1 + [H] (hydrogen atom)   4.592
C-H   O=C(c1cnccn1)n1cccc1CCCC1[CH]CNCN1 + [H] (hydrogen atom)  4.353
C-H   O=C(c1cnccn1)n1cccc1C[CH]CC1CCNCN1 + [H] (hydrogen atom)  4.270
N-H   O=C(c1cnccn1)n1cccc1CCCC1CC[N]CN1 + [H] (hydrogen atom)   4.234
C-H   O=C(c1cnccn1)n1cccc1CC[CH]C1CCNCN1 + [H] (hydrogen atom)  4.208
N-H   O=C(c1cnccn1)n1cccc1CCCC1CCNC[N]1 + [H] (hydrogen atom)   4.146
C-H   O=C(c1cnccn1)n1cccc1CCCC1C[CH]NCN1 + [H] (hydrogen atom)  4.036
C-C   O=[C]n1cccc1CCCC1CCNCN1 + [c]1cnccn1                      4.006
C-H   O=C(c1cnccn1)n1cccc1CCCC1CCN[CH]N1 + [H] (hydrogen atom)  4.005
C-H   O=C(c1cnccn1)n1cccc1CCC[C]1CCNCN1 + [H] (hydrogen atom)   3.952
C-C   [CH2]Cc1cccn1C(=O)c1cnccn1 + [CH2]C1CCNCN1                3.894
C-H   O=C(c1cnccn1)n1cccc1[CH]CCC1CCNCN1 + [H] (hydrogen atom)  3.608
C-C   [CH2]CCc1cccn1C(=O)c1cnccn1 + [CH]1CCNCN1                 3.606
C-N   O=[C]c1cnccn1 + C1=C[N]C(CCCC2CCNCN2)=C1                  3.440
C-C   [CH2]c1cccn1C(=O)c1cnccn1 + [CH2]CC1CCNCN1                3.179

**NC(C[N+](=O)[O-])c1ccccc1**

bond  radicals formed                                     enthalpy of homolysis (eV)
C-H   NC(C[N+](=O)[O-])c1cc[c]cc1 + [H] (hydrogen atom)   4.900
C-H   NC(C[N+](=O)[O-])c1c[c]ccc1 + [H] (hydrogen atom)   4.894
C-H   NC(C[N+](=O)[O-])c1[c]cccc1 + [H] (hydrogen atom)   4.891
N-H   [NH]C(C[N+](=O)[O-])c1ccccc1 + [H] (hydrogen atom)  4.399
C-H   NC([CH][N+](=O)[O-])c1ccccc1 + [H] (hydrogen atom)  4.250
C-C   N[CH]C[N+](=O)[O-] + [c]1ccccc1 (phenyl radical)    4.029
C-H   N[C](C[N+](=O)[O-])c1ccccc1 + [H] (hydrogen atom)   3.478
C-N   [NH2] (amino radical) + O=[N+]([O-])C[CH]c1ccccc1   3.286
C-C   N[CH]c1ccccc1 + [CH2][N+](=O)[O-]                   3.144
C-N   [CH2]C(N)c1ccccc1 + O=[N+][O-]                      2.716